# Bonds broken and formed, calculated (isolated molecules, 298.15 K, bond dissociation enthalpies in kJ/mol, from a machine-learned potential, ±2 kJ/mol)

N#CC1CCCC1Br + F → N#CC1CCCC1F + Br; broken C-Br in N#CC1CCCC1Br 287, F-H in F 570; formed C-F in N#CC1CCCC1F 470, Br-H in Br 365; ΔH 857 - 835 = 22 kJ/mol

N#CC1CCCC1Cl + Cl → ClCl + N#CC1CCCC1; broken Cl-C in N#CC1CCCC1Cl 346, Cl-H in Cl 431; formed Cl-Cl in ClCl 242, C-H in N#CC1CCCC1 408; ΔH 777 - 650 = 127 kJ/mol